## Computed deprotonation enthalpies of CCOC(C)(C)NS(=O)(=O)c1cnc(OC)s1 (isolated molecules, 298.15 K, ±3 kJ/mol)

| ion formed | atom | deprotonation enthalpy (kJ/mol) |
| --- | --- | --- |
| CCOC(C)(C)[N-]S(=O)(=O)c1cnc(OC)s1 | N | 1406 |